**Computed enthalpies of isomers (isolated molecules, 298.15 K)**

**C5H8O (±0.7 kJ/mol)**

isomer	ΔH relative to the lowest isomer listed (kJ/mol)
C=C[C@@H]1O[C@H]1C	0.0
C=C[C@@H]1O[C@@H]1C	3.9

**C14H12FN (±1.1 kJ/mol)**

isomer	ΔH relative to the lowest isomer listed (kJ/mol)
N#Cc1ccc([C@H]2C=C[C@@H](CF)C=C2)cc1	0.0
N#Cc1ccc([C@H]2C=C[C@H](CF)C=C2)cc1	1.9

**C13H15NO (±3 kJ/mol)**

isomer	ΔH relative to the lowest isomer listed (kJ/mol)
CC(C)(C)c1ccc2c(C=O)c[nH]c2c1	0.0
CC(C)c1ccc2ccc(CO)cc2n1	1.5

**C7H9BrO2 (±1.9 kJ/mol)**

isomer	ΔH relative to the lowest isomer listed (kJ/mol)
C#C[C@@H](Br)CCCC(=O)O	0.0
C#CCCC[C@@H](Br)C(=O)O	4.3
C=C[C@@H](O/C=C\Br)C(C)=O	63.9

**C10H11NO4 (±1 kJ/mol)**

isomer	ΔH relative to the lowest isomer listed (kJ/mol)
Cc1ncc(C(=O)O[C@@H]2CC[C@H]2C=O)o1	0.0
Cc1ncc(C(=O)O[C@@H]2CC[C@@H]2C=O)o1	3.5

**C14H31N2OPSSi (±1.3 kJ/mol)**

isomer	ΔH relative to the lowest isomer listed (kJ/mol)
CN[C@@]1(NCC2CSC2)COC[C@@H]1[P@@](C)C[Si](C)(C)C	0.0
CN[C@@]1(NCC2CSC2)COC[C@H]1[P@@](C)C[Si](C)(C)C	4.7
CN[C@@]1(NCC2CSC2)COC[C@@H]1[P@](C)C[Si](C)(C)C	10.8
CN[C@@]1(NCC2CSC2)COC[C@H]1[P@](C)C[Si](C)(C)C	18.1

**C5H6O (±0.7 kJ/mol)**

isomer	ΔH relative to the lowest isomer listed (kJ/mol)
C=C/C=C/C=O	0.0
C=C/C=C\C=O	11.2

**C7H9NO4 (±0.9 kJ/mol)**

isomer	ΔH relative to the lowest isomer listed (kJ/mol)
COC(=O)C[C@@](O)(C#N)[C@H]1CO1	0.0
COC(=O)C[C@@](O)(C#N)[C@@H]1CO1	0.9